Calculated bonds broken and formed (isolated molecules, 298.15 K, bond dissociation enthalpies in kcal/mol, ±0.5 kcal/mol)

CNS(=O)(=O)CC(=O)O + OO → CNS(=O)(=O)CO + O=C(O)O: ΔH -65.0 kcal/mol
  broken: C-C in CNS(=O)(=O)CC(=O)O 92.8, O-O in OO 50.1
  formed: C-O in CNS(=O)(=O)CO 96.7, C-O in O=C(O)O 111.2

C=C(C)CC(=O)N(C)C + Cl → CN(C)C(=O)CCl + C=CC: ΔH 12.1 kcal/mol
  broken: C-C in C=C(C)CC(=O)N(C)C 95.4, Cl-H in Cl 103.0
  formed: C-Cl in CN(C)C(=O)CCl 78.7, C-H in C=CC 107.6

CC=C=COC(C)=O + [H][H] → CC=O + CC=C=CO: ΔH 6.0 kcal/mol
  broken: C-O in CC=C=COC(C)=O 75.4, H-H in [H][H] 104.1
  formed: C-H in CC=O 89.1, O-H in CC=C=CO 84.4

CC(=O)C=CCCl + [H][H] → Cl + CC=CC(C)=O: ΔH -18.0 kcal/mol
  broken: Cl-C in CC(=O)C=CCCl 66.0, H-H in [H][H] 104.1
  formed: Cl-H in Cl 103.0, C-H in CC=CC(C)=O 85.1